**Conformers (computed, gas phase, atoms numbered as in the SMILES, hydrogens last, ±0.1 kcal/mol)**

Cc1cc([N+](=O)[O-])nn1Cn1nnnc1C(=O)CC(C)C:

conformer  shape                                                                                                 relative energy (kcal/mol)
1          C3-C4-N5-O6 0°; N8-N9-C10-N11 79°; N9-C10-N11-N12 76°; N14-C15-C16-O17 159°; C15-C16-C18-C19 -73°     0.00
2          C3-C4-N5-O6 -1°; N8-N9-C10-N11 78°; N9-C10-N11-N12 82°; N14-C15-C16-O17 158°; C15-C16-C18-C19 -161°   0.91
3          C3-C4-N5-O6 173°; N8-N9-C10-N11 70°; N9-C10-N11-N12 87°; N14-C15-C16-O17 143°; C15-C16-C18-C19 171°   1.00
4          C3-C4-N5-O6 1°; N8-N9-C10-N11 -79°; N9-C10-N11-N12 -77°; N14-C15-C16-O17 -162°; C15-C16-C18-C19 -82°  1.90
5          C3-C4-N5-O6 -1°; N8-N9-C10-N11 81°; N9-C10-N11-N12 72°; N14-C15-C16-O17 168°; C15-C16-C18-C19 78°     1.94

CNc1cc(C)cc(C#N)c1:

conformer  shape              relative energy (kcal/mol)
1          C1-N2-C3-C4 -166°  0.00
2          C1-N2-C3-C4 17°    0.14